# Calculated conformers (gas phase, atoms numbered as in the SMILES, hydrogens last, machine-learned potential, ±0.1 kcal/mol)

## C=Cc1cc(-c2ccncc2)no1

conformer,shape,energy above the lowest (kcal/mol)
1,C1-C2-C3-C4 180°; C4-C5-C6-C7 0°,0.00
2,C1-C2-C3-C4 0°; C4-C5-C6-C7 -179°,0.78

## C=Cc1cc(C(=O)O)on1

conformer,shape,energy above the lowest (kcal/mol)
1,C1-C2-C3-C4 0°; C4-C5-C6-O7 0°; C5-C6-O8-H15 180°,0.00
2,C1-C2-C3-C4 0°; C4-C5-C6-O7 179°; C5-C6-O8-H15 -180°,0.39
3,C1-C2-C3-C4 180°; C4-C5-C6-O7 0°; C5-C6-O8-H15 180°,1.45
4,C1-C2-C3-C4 0°; C4-C5-C6-O7 0°; C5-C6-O8-H15 0°,1.51
5,C1-C2-C3-C4 -179°; C4-C5-C6-O7 0°; C5-C6-O8-H15 0°,3.03